## Tautomers, computed (isolated molecules, 298.15 K, ±0.018 eV)

{"tautomer_a": "N=C(O)c1csc(O)n1", "tautomer_b": "NC(=O)c1csc(O)n1", "delta_h_a_to_b_ev": -0.532, "delta_g_a_to_b_ev": -0.553, "b_at_equilibrium": ">99"}
{"tautomer_a": "N=C(O)c1csc(=O)[nH]1", "tautomer_b": "NC(=O)c1csc(O)n1", "delta_h_a_to_b_ev": -0.288, "delta_g_a_to_b_ev": -0.303, "b_at_equilibrium": ">99"}